Bonds broken and formed, computed (isolated molecules, 298.15 K, bond dissociation enthalpies in kJ/mol, ±1.9 kJ/mol)

C=NC(=O)CS(C)(=O)=O + O → C=NC(=O)O + CS(C)(=O)=O
Broken: C-C in C=NC(=O)CS(C)(=O)=O 302, O-H in O 496
Formed: C-O in C=NC(=O)O 379, C-H in CS(C)(=O)=O 438
ΔH = 798 - 817 = -19 kJ/mol

CCNC + C → CC + CCN
Broken: C-N in CCNC 340, C-H in C 438
Formed: C-C in CC 377, N-H in CCN 416
ΔH = 778 - 793 = -15 kJ/mol